Effects of one substituent (calculated, gas phase, 298.15 K, ±0.5 kcal/mol)

Bond dissociation enthalpy:

substituent	molecule	product	bond dissociation enthalpy (kcal/mol)
hydroxy	COC(=O)C(C)CCO	COC(=O)[C](C)CCO + [H]	90.2
acetoxy	COC(=O)C(C)CCOC(C)=O	COC(=O)[C](C)CCOC(C)=O + [H]	90.3
nitro	COC(=O)C(C)CC[N+](=O)[O-]	COC(=O)[C](C)CC[N+](=O)[O-] + [H]	92.5
mercapto	COC(=O)C(C)CCS	COC(=O)[C](C)CCS + [H]	90.9
trifluoromethyl	COC(=O)C(C)CCC(F)(F)F	COC(=O)[C](C)CCC(F)(F)F + [H]	92.0
amino	COC(=O)C(C)CCN	COC(=O)[C](C)CCN + [H]	90.8
phenyl	COC(=O)C(C)CCc1ccccc1	COC(=O)[C](C)CCc1ccccc1 + [H]	90.3
formyl	COC(=O)C(C)CCC=O	COC(=O)[C](C)CCC=O + [H]	89.8
tert-butyl	COC(=O)C(C)CCC(C)(C)C	COC(=O)[C](C)CCC(C)(C)C + [H]	90.5
methoxycarbonyl	COC(=O)CCC(C)C(=O)OC	COC(=O)CC[C](C)C(=O)OC + [H]	91.4
chloro	COC(=O)C(C)CCCl	COC(=O)[C](C)CCCl + [H]	92.0
carboxy	COC(=O)C(C)CCC(=O)O	COC(=O)[C](C)CCC(=O)O + [H]	91.6
cyclopropyl	COC(=O)C(C)CCC1CC1	COC(=O)[C](C)CCC1CC1 + [H]	90.4
methyl	CCCC(C)C(=O)OC	CCC[C](C)C(=O)OC + [H]	90.7
vinyl	C=CCCC(C)C(=O)OC	C=CCC[C](C)C(=O)OC + [H]	90.8
benzyl	COC(=O)C(C)CCCc1ccccc1	COC(=O)[C](C)CCCc1ccccc1 + [H]	90.6
bromo	COC(=O)C(C)CCBr	COC(=O)[C](C)CCBr + [H]	91.2
acetyl	COC(=O)C(C)CCC(C)=O	COC(=O)[C](C)CCC(C)=O + [H]	90.9
carbamoyl	COC(=O)C(C)CCC(N)=O	COC(=O)[C](C)CCC(N)=O + [H]	91.3
acetamido	COC(=O)C(C)CCNC(C)=O	COC(=O)[C](C)CCNC(C)=O + [H]	90.0

substituent	molecule	product	bond dissociation enthalpy (kcal/mol)
cyclopropyl	C#CCSCC1CC1	C#C[CH]SCC1CC1 + [H]	85.0
chloro	C#CCSCCl	C#C[CH]SCCl + [H]	84.8
methoxy	C#CCSCOC	C#C[CH]SCOC + [H]	84.7
ethynyl	C#CCSCC#C	C#C[CH]SCC#C + [H]	85.2
methyl	C#CCSCC	C#C[CH]SCC + [H]	82.3
nitro	C#CCSC[N+](=O)[O-]	C#C[CH]SC[N+](=O)[O-] + [H]	86.5
acetamido	C#CCSCNC(C)=O	C#C[CH]SCNC(C)=O + [H]	84.2
cyano	C#CCSCC#N	C#C[CH]SCC#N + [H]	84.9
methylsulfonyl	C#CCSCS(C)(=O)=O	C#C[CH]SCS(C)(=O)=O + [H]	86.2
bromo	C#CCSCBr	C#C[CH]SCBr + [H]	84.8
tert-butyl	C#CCSCC(C)(C)C	C#C[CH]SCC(C)(C)C + [H]	82.1
amino	C#CCSCN	C#C[CH]SCN + [H]	83.6
carbamoyl	C#CCSCC(N)=O	C#C[CH]SCC(N)=O + [H]	83.1
aminomethyl	C#CCSCCN	C#C[CH]SCCN + [H]	82.5
phenyl	C#CCSCc1ccccc1	C#C[CH]SCc1ccccc1 + [H]	85.2
isopropyl	C#CCSCC(C)C	C#C[CH]SCC(C)C + [H]	83.6
hydroxymethyl	C#CCSCCO	C#C[CH]SCCO + [H]	82.9
H	C#CCSC	C#C[CH]SC + [H]	82.3
ethyl	C#CCSCCC	C#C[CH]SCCC + [H]	83.7
4-fluorophenyl	C#CCSCc1ccc(F)cc1	C#C[CH]SCc1ccc(F)cc1 + [H]	84.5

Proton affinity:

substituent	molecule	product	proton affinity (kcal/mol)
4-(trifluoromethyl)phenyl	COS(=O)(=O)OCc1ccc(C(F)(F)F)cc1	C[OH+]S(=O)(=O)OCc1ccc(C(F)(F)F)cc1	175.9
tert-butyl	COS(=O)(=O)OCC(C)(C)C	C[OH+]S(=O)(=O)OCC(C)(C)C	174.7
4-fluorophenyl	COS(=O)(=O)OCc1ccc(F)cc1	C[OH+]S(=O)(=O)OCc1ccc(F)cc1	174.9
4-nitrophenyl	COS(=O)(=O)OCc1ccc([N+](=O)[O-])cc1	C[OH+]S(=O)(=O)OCc1ccc([N+](=O)[O-])cc1	172.6
isopropyl	COS(=O)(=O)OCC(C)C	C[OH+]S(=O)(=O)OCC(C)C	174.2
mercapto	COS(=O)(=O)OCS	C[OH+]S(=O)(=O)OCS	175.8
H	COS(=O)(=O)OC	COS(=O)(=O)[OH+]C	170.1
4-aminophenyl	COS(=O)(=O)OCc1ccc(N)cc1	C[OH+]S(=O)(=O)OCc1ccc(N)cc1	186.5
cyclopropyl	COS(=O)(=O)OCC1CC1	C[OH+]S(=O)(=O)OCC1CC1	175.2
trimethylsilyl	COS(=O)(=O)OC[Si](C)(C)C	C[OH+]S(=O)(=O)OC[Si](C)(C)C	176.3
trifluoromethoxy	COS(=O)(=O)OCOC(F)(F)F	C[OH+]S(=O)(=O)OCOC(F)(F)F	167.8
phenoxy	COS(=O)(=O)OCOc1ccccc1	C[OH+]S(=O)(=O)OCOc1ccccc1	178.6
propargyl	C#CCCOS(=O)(=O)OC	C#CCCOS(=O)(=O)[OH+]C	178.3
4-pyridyl	COS(=O)(=O)OCc1ccncc1	C[OH+]S(=O)(=O)OCc1ccncc1	175.3
methyl	CCOS(=O)(=O)OC	CCOS(=O)(=O)[OH+]C	173.3
cyano	COS(=O)(=O)OCC#N	C[OH+]S(=O)(=O)OCC#N	166.4
cyanomethyl	COS(=O)(=O)OCCC#N	C[OH+]S(=O)(=O)OCCC#N	178.3
oxiranyl	COS(=O)(=O)OCC1CO1	C[OH+]S(=O)(=O)OCC1CO1	185.0
chloro	COS(=O)(=O)OCCl	C[OH+]S(=O)(=O)OCCl	168.3
formyl	COS(=O)(=O)OCC=O	C[OH+]S(=O)(=O)OCC=O	183.0